Vibrations (calculated, gas phase, harmonic)

O=C(Nc1ccncn1)NC1CCC1, C9H12N4O:

Harmonic vibrations (cm^-1): 14, 39, 73, 77, 100, 167, 221, 250, 280, 378, 383, 389, 442, 546, 584, 598, 651, 686, 700, 714, 766, 790, 794, 816, 837, 910, 922, 930, 952, 981, 992, 1009, 1020, 1029, 1059, 1096, 1159, 1195, 1199, 1200, 1230, 1251, 1254, 1263, 1278, 1285, 1302, 1331, 1358, 1394, 1419, 1482, 1487, 1493, 1519, 1528, 1603, 1623, 1648, 1776, 3057, 3060, 3077, 3116, 3126, 3131, 3144, 3184, 3188, 3206, 3490, 3631
Zero-point energy: 134.2 kcal/mol
Entropy at 298.15 K (vibrations below 60 cm^-1 counted as 60): 465.1 J/(mol K)
Rotational constants (GHz): 1.437, 0.359, 0.300

COc1ccccc1C#C[C@](O)(CO)C(=O)c1cnoc1, C15H13NO5:

Harmonic vibrations (cm^-1): 10, 30, 45, 59, 79, 95, 98, 111, 123, 148, 185, 209, 215, 244, 279, 287, 296, 329, 354, 369, 405, 428, 447, 483, 511, 526, 539, 564, 570, 590, 604, 611, 628, 648, 745, 748, 764, 784, 835, 852, 867, 898, 905, 916, 925, 945, 958, 994, 1042, 1057, 1069, 1082, 1093, 1110, 1144, 1157, 1176, 1181, 1182, 1211, 1217, 1248, 1269, 1300, 1314, 1328, 1329, 1369, 1402, 1420, 1439, 1474, 1495, 1498, 1502, 1506, 1518, 1535, 1626, 1628, 1648, 1738, 2292, 3030, 3042, 3105, 3127, 3156, 3192, 3201, 3215, 3225, 3264, 3268, 3664, 3806
Zero-point energy: 161.8 kcal/mol
Entropy at 298.15 K (vibrations below 60 cm^-1 counted as 60): 597.2 J/(mol K)
Rotational constants (GHz): 0.464, 0.206, 0.158

C=CO[C@H](Br)/C=C/C=O, C6H7BrO2:

Harmonic vibrations (cm^-1): 50, 103, 107, 147, 153, 174, 244, 295, 325, 338, 546, 586, 642, 680, 707, 840, 864, 960, 983, 996, 1006, 1018, 1130, 1151, 1190, 1249, 1260, 1320, 1364, 1397, 1419, 1448, 1682, 1695, 1754, 2928, 3088, 3174, 3182, 3217, 3230, 3277
Zero-point energy: 74.2 kcal/mol
Entropy at 298.15 K (vibrations below 60 cm^-1 counted as 60): 420.2 J/(mol K)
Rotational constants (GHz): 1.696, 0.586, 0.454

C[C@]12CCCCC[C@H]1[C@H](C#N)C2, C11H17N:

Harmonic vibrations (cm^-1): 56, 109, 126, 178, 230, 251, 278, 290, 316, 322, 360, 386, 406, 474, 499, 512, 569, 647, 740, 806, 813, 845, 857, 901, 920, 958, 967, 978, 989, 1005, 1025, 1044, 1083, 1098, 1110, 1133, 1158, 1168, 1201, 1208, 1227, 1245, 1260, 1281, 1293, 1315, 1326, 1344, 1364, 1380, 1391, 1394, 1401, 1403, 1419, 1483, 1487, 1489, 1490, 1498, 1505, 1505, 1512, 2283, 3011, 3014, 3017, 3018, 3026, 3030, 3050, 3056, 3065, 3068, 3068, 3070, 3076, 3086, 3104, 3109, 3131
Zero-point energy: 163.4 kcal/mol
Entropy at 298.15 K (vibrations below 60 cm^-1 counted as 60): 430.7 J/(mol K)
Rotational constants (GHz): 1.709, 0.670, 0.569

C[C@]12CCCCC[C@@H]1[C@@H](C#N)C2, C11H17N:

Harmonic vibrations (cm^-1): 82, 104, 147, 188, 209, 243, 252, 294, 306, 338, 362, 391, 426, 469, 493, 547, 563, 619, 717, 765, 786, 857, 872, 907, 917, 927, 930, 978, 1001, 1019, 1046, 1063, 1085, 1093, 1110, 1124, 1146, 1190, 1199, 1223, 1240, 1245, 1264, 1279, 1294, 1313, 1341, 1360, 1364, 1379, 1386, 1389, 1393, 1416, 1428, 1482, 1489, 1493, 1496, 1500, 1507, 1513, 1518, 2284, 3012, 3024, 3026, 3031, 3035, 3039, 3046, 3055, 3067, 3068, 3071, 3074, 3087, 3090, 3102, 3127, 3132
Zero-point energy: 163.6 kcal/mol
Entropy at 298.15 K (vibrations below 60 cm^-1 counted as 60): 428.4 J/(mol K)
Rotational constants (GHz): 1.513, 0.687, 0.595

CN[C@H]1C[C@H](C#N)CS[C@@H](/N=N/[C@@]2(C#N)CC[C@@H]2C(N)=O)C1, C14H20N6OS:

Harmonic vibrations (cm^-1): 18, 30, 42, 65, 74, 82, 89, 96, 107, 132, 136, 163, 180, 187, 195, 222, 231, 262, 271, 286, 296, 328, 352, 375, 389, 408, 429, 459, 479, 496, 505, 520, 548, 556, 563, 600, 660, 675, 710, 718, 767, 776, 794, 813, 815, 832, 865, 880, 893, 925, 947, 953, 986, 1004, 1010, 1032, 1046, 1059, 1080, 1099, 1118, 1136, 1140, 1141, 1149, 1167, 1171, 1181, 1222, 1231, 1243, 1254, 1264, 1266, 1289, 1293, 1297, 1304, 1315, 1337, 1353, 1368, 1386, 1394, 1413, 1429, 1459, 1464, 1481, 1489, 1495, 1507, 1511, 1512, 1535, 1597, 1638, 1759, 2288, 2291, 2993, 3018, 3040, 3045, 3053, 3063, 3066, 3075, 3081, 3089, 3089, 3094, 3095, 3120, 3122, 3151, 3162, 3477, 3496, 3681
Zero-point energy: 215.0 kcal/mol
Entropy at 298.15 K (vibrations below 60 cm^-1 counted as 60): 651.9 J/(mol K)
Rotational constants (GHz): 0.537, 0.146, 0.133